**Computed conformers of CO[C@H]1C[C@H]2CCC[C@@H]1C2 (isolated molecules, atoms numbered as in the SMILES, hydrogens last, machine-learned potential, ±0.004 eV)**

| conformer | shape | relative energy (eV) |
| --- | --- | --- |
| 1 | C1-O2-C3-C4 168°; C4 on C5 axial; C3 on C9 axial | 0.000 |
| 2 | C1-O2-C3-C4 72°; C4 on C5 axial; C3 on C9 axial | 0.010 |
| 3 | C1-O2-C3-C4 177° | 0.220 |